Computed bonds broken and formed (isolated molecules, 298.15 K, bond dissociation enthalpies in kJ/mol, machine-learned potential, ±2 kJ/mol)

COCC1=CC1c1ccco1 + chlorine, ClCl -> hydrogen chloride, Cl + COCC1=CC1(Cl)c1ccco1: ΔH -131 kJ/mol
  broken: H-C in COCC1=CC1c1ccco1 386, Cl-Cl in chlorine, ClCl 242
  formed: H-Cl in hydrogen chloride, Cl 431, C-Cl in COCC1=CC1(Cl)c1ccco1 328